## Enthalpies of isomers (computed, gas phase, 298.15 K)

### C10H12N2O2 (±3 kJ/mol)

isomer: enthalpy above the lowest of these (kJ/mol)
NCc1cccc(/C=C/C[N+](=O)[O-])c1: 441
NCC/C=C/c1cccc([N+](=O)[O-])c1: 438
NCCC(=O)Nc1cccc(C=O)c1: 103
CC(=O)c1cccc(NC(=O)CN)c1: 81
CC(=O)CC(=O)Nc1cccc(N)c1: 70
CCC(=O)Nc1cccc(C(N)=O)c1: 19
Cc1cccc(NC(=O)CC(N)=O)c1: 12
NC(=O)CCc1cccc(C(N)=O)c1: 0

### C7H10O4 (±2 kJ/mol)

C#C[C@](O)(CCC(=O)O)OC: 176
C=CCOC(=O)CC(=O)OC: 59
CC(=O)[C@H]1C[C@H](CO)OC1=O: 0

### C5H7FO2 (±0.8 kJ/mol)

COC(=O)/C(C)=C\F: 15
COC(=O)/C(C)=C/F: 0